# Geometry, calculated (isolated molecules, Å, at the energy minimum)

## c1cnc(O[C@H]2C[C@H]3[C@H]4CNCC[C@@H]4[C@@H]3O2)nn1, C12H16N4O2

34
c1cnc(O[C@H]2C[C@H]3[C@H]4CNCC[C@@H]4[C@@H]3O2)nn1 C12H16N4O2
H 2.754 3.446 1.544
C -4.655 -2.412 -0.377
N 3.367 2.614 -0.263
H 0.326 -0.151 -1.054
H 0.866 -2.433 1.641
N -3.409 -2.179 0.009
C 0.678 -1.791 0.785
H 3.217 2.776 -1.247
H 4.232 0.877 0.601
H 2.524 4.453 0.140
H 2.169 1.317 1.684
N -2.690 -3.088 -2.081
C 3.367 1.145 -0.006
O -1.158 -0.216 0.332
H 1.241 1.719 -1.127
H 0.487 3.039 1.486
C 2.059 0.861 0.700
C 0.125 0.271 -0.064
C -4.925 -2.979 -1.615
H -1.489 -1.923 1.387
N -3.941 -3.315 -2.446
O -1.189 -2.354 -0.604
H -5.446 -2.145 0.312
C -0.868 -1.595 0.561
C -2.487 -2.529 -0.883
C 0.892 3.012 0.473
C 0.946 1.611 -0.082
H 0.625 -0.036 1.913
H 0.305 3.690 -0.146
H 3.451 0.628 -0.962
C 1.042 -0.327 0.945
C 2.415 3.435 0.509
H 1.098 -2.245 -0.110
H -5.929 -3.176 -1.957

Rotational constants (GHz): 1.325, 0.176, 0.171

## c1cnc(O[C@H]2C[C@H]3[C@@H]4CNCC[C@H]4[C@H]3O2)nn1, C12H16N4O2

34
c1cnc(O[C@H]2C[C@H]3[C@@H]4CNCC[C@H]4[C@H]3O2)nn1 C12H16N4O2
H 3.090 -0.152 -0.563
C -0.527 1.596 -2.797
H 0.203 -2.967 0.419
C -1.499 1.539 4.425
N -2.044 0.323 2.471
H -3.428 1.492 3.440
H -1.211 2.441 -2.857
H 1.387 -1.429 2.406
H 0.082 -1.006 -3.629
N 0.137 0.283 3.449
C 0.990 -1.216 1.419
N -0.248 1.106 4.422
N -1.331 0.375 -2.937
C -2.404 1.142 3.440
C -0.764 -0.067 2.535
C 0.187 -0.797 -1.483
H 0.126 1.652 -3.673
H 1.954 -2.980 0.683
H -0.247 1.797 -0.637
C -0.592 -0.888 -2.776
C 2.014 -0.292 -0.475
C 1.102 -2.356 0.413
H 1.708 0.332 -2.448
C 0.365 1.704 -1.538
H -0.538 -0.647 -0.680
H -1.774 2.207 5.228
H 1.000 2.589 -1.613
H -1.313 -1.705 -2.804
C 1.358 -1.638 -0.899
H -2.077 0.395 -2.253
H 1.921 -2.213 -1.631
O 1.665 -0.112 0.898
C 1.125 0.405 -1.520
O -0.412 -0.914 1.565

Rotational constants (GHz): 0.746, 0.290, 0.249

## c1cnc(OC[C@]23CCNC[C@H]2CCSC3)cn1, C13H19N3OS

37
c1cnc(OC[C@]23CCNC[C@H]2CCSC3)cn1 C13H19N3OS
C 3.279 -2.403 -2.558
H -0.870 3.483 -0.924
H 4.651 -4.055 -2.498
H 3.557 -2.069 -3.548
N 2.322 -1.694 -1.933
H -0.003 -0.596 -1.555
H -2.253 2.245 1.436
H 2.311 -3.542 0.867
H -0.644 0.921 2.418
C 0.361 3.152 0.798
C 0.472 -0.320 -0.612
C -2.501 1.875 0.430
H -1.555 1.142 -1.303
C 0.102 0.599 1.692
C -0.291 2.663 -0.489
H -4.314 1.066 0.873
S 1.376 1.874 1.571
H 1.267 0.394 -0.816
C 2.608 -3.233 -0.127
H 1.037 3.980 0.591
C 1.998 -2.115 -0.729
H -3.623 -1.130 1.333
C -0.562 0.234 0.357
C -2.886 -0.330 1.276
H -0.380 3.504 1.516
N 3.545 -3.921 -0.748
O 1.052 -1.488 -0.015
H -2.662 -0.017 2.306
C -1.629 -0.850 0.599
C 3.883 -3.499 -1.980
N -3.435 0.759 0.479
C -1.229 1.463 -0.308
H -2.968 2.698 -0.113
H 0.601 -0.280 2.098
H -1.918 -1.269 -0.368
H -1.193 -1.659 1.188
H 0.494 2.420 -1.205

Rotational constants (GHz): 0.705, 0.220, 0.196

## c1cnc(OC[C@]23CCNC[C@@H]2CCSC3)cn1, C13H19N3OS

37
c1cnc(OC[C@]23CCNC[C@@H]2CCSC3)cn1 C13H19N3OS
S 0.734 1.831 -2.356
C -1.595 0.986 0.980
C 3.789 -1.848 1.525
H -0.963 1.421 1.756
C -2.389 -1.215 -0.705
C -0.485 0.921 -3.333
H -1.668 -2.007 -0.485
H -3.924 -0.337 0.282
C 2.311 -0.149 1.506
C 4.553 -1.192 2.465
H 0.012 0.672 -4.269
O 1.195 0.465 1.090
C 3.084 0.532 2.468
C -0.240 2.007 -0.846
C 0.426 -0.217 0.088
H -1.584 -0.977 1.887
N 2.649 -1.329 1.033
H 0.408 2.508 -0.128
H 5.466 -1.624 2.847
C -2.312 -0.254 1.511
H 0.110 -1.181 0.483
H -1.092 2.661 -1.047
C -0.752 0.682 -0.268
H 1.063 -0.397 -0.775
H -1.719 -0.826 -3.276
H -2.946 0.015 2.355
H -3.081 -1.623 -1.444
C -1.676 0.001 -1.301
H 4.082 -2.816 1.145
H -2.344 1.737 0.710
H 2.766 1.501 2.829
C -0.993 -0.328 -2.626
N -3.136 -0.930 0.514
N 4.198 0.014 2.946
H -1.321 1.586 -3.563
H -2.458 0.741 -1.521
H -0.170 -1.030 -2.477

Rotational constants (GHz): 0.591, 0.248, 0.209

## c1cnc(OC[C@H]2CCC[C@H]3CCCC[C@@H]32)cn1, C15H22N2O

40
c1cnc(OC[C@H]2CCC[C@H]3CCCC[C@@H]32)cn1 C15H22N2O
C 0.071 0.640 -2.422
N -0.495 -1.527 3.544
C 0.367 -0.802 -2.864
H 1.075 -0.776 -3.694
H 2.221 -1.440 -0.007
H -1.889 0.633 -3.279
C -1.366 2.678 -2.901
C 1.791 -1.593 4.236
H -1.224 0.052 -0.837
C -0.741 2.117 -0.546
H -2.736 2.096 -1.351
H 1.541 -2.473 -2.137
C 0.210 -2.365 5.664
H -1.063 2.133 0.498
H -1.813 -2.266 4.956
C -0.994 1.263 -3.322
H -0.372 -1.402 0.931
C 0.777 -1.292 3.304
H 2.481 -0.275 -1.287
C -1.825 2.693 -1.448
C 0.135 -0.469 1.189
H 2.825 -1.387 3.995
C -0.340 0.698 -0.949
H 0.986 1.236 -2.522
C 0.920 -1.675 -1.731
H -0.551 -1.248 -3.255
N 1.510 -2.126 5.408
C 0.778 0.163 -0.028
H 0.098 -2.165 -1.204
H -2.075 3.708 -1.135
H -0.603 0.193 1.643
C -0.771 -2.070 4.744
H -2.144 3.074 -3.555
O 1.167 -0.746 2.144
H 0.147 2.755 -0.609
H -0.496 3.333 -3.009
H -0.031 -2.801 6.622
H -0.649 1.245 -4.359
C 1.708 -0.824 -0.746
H 1.370 1.014 0.322

Rotational constants (GHz): 0.988, 0.182, 0.165

## c1cnc(OC[C@H]2CCC[C@@H]3CCCC[C@H]32)cn1, C15H22N2O

40
c1cnc(OC[C@H]2CCC[C@@H]3CCCC[C@H]32)cn1 C15H22N2O
H -1.302 -2.830 1.836
H 4.447 -2.196 0.697
H -2.542 2.806 -0.498
C 0.084 -0.989 -0.766
H -2.052 2.621 -2.916
C -1.197 -0.204 -1.096
C -3.328 0.821 -0.250
H -2.978 -1.786 0.362
C -2.031 0.121 0.150
C 3.304 -0.361 0.787
N 5.508 -0.684 1.623
H -0.346 0.805 -2.804
H 0.761 0.252 0.900
C 5.454 0.606 2.005
C 4.338 1.379 1.776
C -0.943 1.056 -1.923
H -2.875 -0.880 1.862
H 0.647 -2.788 0.288
C -2.322 -1.141 0.957
H -4.028 2.519 -1.386
C -2.252 1.723 -2.329
H -1.811 -0.876 -1.711
H -0.871 -2.897 -0.590
H 4.302 2.414 2.089
C -0.264 -2.242 0.042
H 0.535 -1.303 -1.713
C 1.115 -0.126 -0.060
H -0.438 -1.317 1.985
C -1.053 -1.910 1.304
H -0.359 1.772 -1.338
H -2.821 1.043 -2.970
H -3.898 1.074 0.647
C 4.440 -1.164 1.019
H 1.407 0.730 -0.665
N 3.242 0.900 1.160
O 2.273 -0.945 0.163
C -3.080 2.064 -1.096
H 6.326 1.009 2.499
H -3.938 0.113 -0.822
H -1.456 0.812 0.780

Rotational constants (GHz): 0.871, 0.202, 0.184